**Calculated bond dissociation enthalpies (gas phase, 298.15 K, ±1.9 kJ/mol)**

CB(C)CS:

| bond | radicals formed | bond dissociation enthalpy (kJ/mol) |
| --- | --- | --- |
| C-S | [CH2]B(C)C + sulfanyl radical, [SH] | 292 |
| C-H | CB(C)[CH]S + hydrogen atom, [H] | 346 |
| S-H | CB(C)C[S] + hydrogen atom, [H] | 362 |
| C-H | [CH2]B(C)CS + hydrogen atom, [H] | 403 |
| C-B | C[B]C + [CH2]S | 409 |
| C-B | methyl radical, [CH3] + C[B]CS | 439 |

CC(=O)C1COC(=O)C1:

| bond | radicals formed | bond dissociation enthalpy (kJ/mol) |
| --- | --- | --- |
| C-C | acetyl radical, C[C]=O + O=C1C[CH]CO1 | 337 |
| C-C | methyl radical, [CH3] + O=[C]C1COC(=O)C1 | 359 |
| C-H | CC(=O)[C]1COC(=O)C1 + hydrogen atom, [H] | 372 |
| C-H | CC(=O)C1[CH]C(=O)OC1 + hydrogen atom, [H] | 399 |
| C-H | [CH2]C(=O)C1COC(=O)C1 + hydrogen atom, [H] | 401 |
| C-H | CC(=O)C1[CH]OC(=O)C1 + hydrogen atom, [H] | 406 |

CC(=O)CNCN:

| bond | radicals formed | bond dissociation enthalpy (kJ/mol) |
| --- | --- | --- |
| C-H | CC(=O)[CH]NCN + hydrogen atom, [H] | 319 |
| C-C | acetyl radical, C[C]=O + [CH2]NCN | 324 |
| C-N | [CH2]C(C)=O + [NH]CN | 326 |
| C-N | CC(=O)C[NH] + [CH2]N | 332 |
| C-N | [CH2]NCC(C)=O + amino radical, [NH2] | 342 |
| C-C | methyl radical, [CH3] + NCNC[C]=O | 356 |
| C-H | CC(=O)CN[CH]N + hydrogen atom, [H] | 387 |
| C-H | [CH2]C(=O)CNCN + hydrogen atom, [H] | 406 |
| N-H | CC(=O)C[N]CN + hydrogen atom, [H] | 407 |
| N-H | CC(=O)CNC[NH] + hydrogen atom, [H] | 422 |

C=CCNC=CCl:

| bond | radicals formed | bond dissociation enthalpy (kJ/mol) |
| --- | --- | --- |
| C-N | allyl radical, [CH2]C=C + [NH]C=CCl | 237 |
| C-H | C=C[CH]NC=CCl + hydrogen atom, [H] | 323 |
| N-H | C=CC[N]C=CCl + hydrogen atom, [H] | 360 |
| C-C | vinyl radical, [CH]=C + [CH2]NC=CCl | 385 |
| C-Cl | [CH]=CNCC=C + chlorine atom, [Cl] | 408 |
| C-N | C=CC[NH] + [CH]=CCl | 429 |
| C-H | C=CCN[C]=CCl + hydrogen atom, [H] | 447 |
| C-H | C=[C]CNC=CCl + hydrogen atom, [H] | 452 |
| C-H | [CH]=CCNC=CCl + hydrogen atom, [H] | 467 |
| C-H | C=CCNC=[C]Cl + hydrogen atom, [H] | 473 |

CC(C)CC=NCCO:

| bond | radicals formed | bond dissociation enthalpy (kJ/mol) |
| --- | --- | --- |
| C-C | isopropyl radical, C[CH]C + [CH2]C=NCCO | 322 |
| C-N | CC(C)CC=[N] + [CH2]CO | 322 |
| C-C | [CH2]N=CCC(C)C + [CH2]O | 324 |
| C-H | CC(C)CC=N[CH]CO + hydrogen atom, [H] | 365 |
| C-H | CC(C)[CH]C=NCCO + hydrogen atom, [H] | 367 |
| C-C | methyl radical, [CH3] + C[CH]CC=NCCO | 371 |
| C-C | [CH2]C(C)C + [CH]=NCCO | 381 |
| C-H | CC(C)CC=NC[CH]O + hydrogen atom, [H] | 399 |
| C-O | [CH2]CN=CCC(C)C + hydroxyl radical, [OH] | 403 |
| C-H | CC(C)C[C]=NCCO + hydrogen atom, [H] | 405 |
| C-H | C[C](C)CC=NCCO + hydrogen atom, [H] | 406 |
| C-H | [CH2]C(C)CC=NCCO + hydrogen atom, [H] | 426 |
| O-H | CC(C)CC=NCC[O] + hydrogen atom, [H] | 446 |

C1OCC2SCC2O1:

| bond | radicals formed | bond dissociation enthalpy (kJ/mol) |
| --- | --- | --- |
| C-H | [CH]1OCOC2CSC12 + hydrogen atom, [H] | 391 |
| C-H | [CH]1SC2COCOC12 + hydrogen atom, [H] | 394 |
| C-H | C1OC[C]2SCC2O1 + hydrogen atom, [H] | 396 |
| C-H | [CH]1OCC2SCC2O1 + hydrogen atom, [H] | 401 |
| C-H | C1OCC2SC[C]2O1 + hydrogen atom, [H] | 407 |

OCc1cc(Br)no1:

| bond | radicals formed | bond dissociation enthalpy (kJ/mol) |
| --- | --- | --- |
| C-O | hydroxyl radical, [OH] + [CH2]c1cc(Br)no1 | 332 |
| C-Br | OCc1c[c]no1 + bromine atom, [Br] | 346 |
| C-H | O[CH]c1cc(Br)no1 + hydrogen atom, [H] | 349 |
| O-H | [O]Cc1cc(Br)no1 + hydrogen atom, [H] | 442 |
| C-C | [CH2]O + Brc1c[c]on1 | 444 |
| C-H | OCc1[c]c(Br)no1 + hydrogen atom, [H] | 514 |

O=[N+]([O-])c1ccc(F)o1:

| bond | radicals formed | bond dissociation enthalpy (kJ/mol) |
| --- | --- | --- |
| C-N | O=[N+][O-] + Fc1cc[c]o1 | 317 |
| C-H | O=[N+]([O-])c1[c]cc(F)o1 + hydrogen atom, [H] | 512 |
| C-H | O=[N+]([O-])c1c[c]c(F)o1 + hydrogen atom, [H] | 513 |
| C-F | O=[N+]([O-])c1cc[c]o1 + fluorine atom, [F] | 547 |